Bonds broken and formed (computed, gas phase, 298.15 K, bond dissociation enthalpies in kJ/mol, from a machine-learned potential, ±2 kJ/mol)

C#CCCN(C)C=C + methane (C) → C#CCCN(C)C + ethylene (C=C): ΔH 50.6 kJ/mol
  broken: N-C in C#CCCN(C)C=C 399.3, C-H in methane (C) 438.0
  formed: N-C in C#CCCN(C)C 324.6, C-H in ethylene (C=C) 462.1